Geometry and vibrations (calculated, gas phase, Å, at the energy minimum)

CC[C@]1([C@H](NO)[C@H]2C[C@@H]3CC[C@@H](C(N)=O)N[C@H]3N2)CCNCO1, C15H29N5O3:

52
C15H29N5O3
C 3.72 -0.22 2.80
C 2.56 -0.25 1.82
C 1.18 0.02 2.44
C 0.01 -0.25 1.45
N -0.32 -1.66 1.22
O 0.75 -2.34 0.54
C -0.01 0.57 0.16
C 0.99 0.22 -1.00
C 0.07 -0.19 -2.15
C 0.48 0.02 -3.59
C -0.71 -0.34 -4.47
C -1.99 0.41 -4.06
C -3.12 -0.06 -4.96
N -3.96 -0.95 -4.38
O -3.23 0.32 -6.10
N -2.29 0.21 -2.64
C -1.17 0.63 -1.84
N -1.38 0.48 -0.41
C 1.11 1.46 2.98
C -0.03 1.66 3.97
N -0.02 0.65 5.02
C -0.01 -0.66 4.43
O 1.07 -0.91 3.53
H 3.56 -0.92 3.61
H 4.64 -0.50 2.29
H 3.89 0.77 3.24
H 2.53 -1.22 1.33
H 2.72 0.50 1.03
H -0.90 0.09 1.97
H -0.31 -2.10 2.14
H 0.29 -2.76 -0.19
H 0.15 1.61 0.44
H 1.69 -0.56 -0.74
H 1.55 1.12 -1.27
H -0.23 -1.24 -2.02
H 0.76 1.06 -3.74
H 1.35 -0.59 -3.86
H -0.52 -0.13 -5.52
H -0.91 -1.41 -4.38
H -1.84 1.48 -4.30
H -3.77 -1.28 -3.45
H -4.68 -1.37 -4.94
H -3.10 0.77 -2.39
H -0.92 1.69 -2.03
H -1.71 -0.47 -0.26
H 1.05 2.17 2.16
H 2.05 1.66 3.51
H 0.03 2.65 4.43
H -1.00 1.61 3.47
H 0.80 0.76 5.59
H 0.10 -1.41 5.21
H -0.97 -0.81 3.93

Harmonic vibrations (cm^-1): 17, 29, 44, 58, 75, 84, 111, 121, 126, 157, 175, 188, 199, 218, 230, 251, 270, 274, 306, 311, 313, 327, 336, 350, 357, 388, 394, 409, 456, 466, 481, 518, 537, 555, 590, 605, 635, 642, 649, 683, 704, 746, 772, 786, 810, 825, 827, 846, 864, 872, 875, 919, 927, 942, 957, 966, 976, 990, 998, 1004, 1017, 1032, 1050, 1056, 1058, 1067, 1088, 1106, 1112, 1117, 1133, 1142, 1156, 1166, 1174, 1187, 1203, 1208, 1215, 1220, 1234, 1254, 1265, 1278, 1283, 1306, 1309, 1328, 1332, 1338, 1343, 1356, 1356, 1362, 1369, 1373, 1377, 1382, 1390, 1396, 1397, 1408, 1411, 1414, 1423, 1426, 1468, 1472, 1484, 1488, 1492, 1498, 1501, 1504, 1508, 1510, 1517, 1518, 1528, 1599, 1767, 2904, 2993, 2998, 3010, 3023, 3032, 3036, 3041, 3047, 3048, 3050, 3055, 3070, 3082, 3097, 3105, 3108, 3113, 3127, 3130, 3142, 3171, 3451, 3489, 3493, 3512, 3588, 3735, 3830
Zero-point energy: 12.615 eV
Entropy at 298.15 K (vibrations below 60 cm^-1 counted as 60): 647.0 J/(mol K)
Rotational constants (GHz): 0.629, 0.113, 0.107

CC[C@]1([C@H](NO)[C@@H]2C[C@H]3CC[C@H](C(N)=O)N[C@@H]3N2)CCNCO1, C15H29N5O3:

52
C15H29N5O3
C 3.20 0.10 -3.32
C 1.70 -0.13 -3.47
C 0.85 0.59 -2.42
C 1.26 0.14 -1.00
N 1.49 -1.30 -0.92
O 0.28 -2.03 -1.10
C 0.42 0.74 0.14
C 1.21 0.77 1.49
C 0.48 -0.24 2.36
C 0.54 -0.15 3.88
C -0.43 -1.17 4.47
C -1.83 -1.02 3.87
C -2.81 -2.02 4.48
N -3.77 -2.45 3.63
O -2.71 -2.38 5.63
N -1.87 -1.06 2.40
C -0.95 -0.05 1.90
N -0.81 -0.06 0.45
C -0.64 0.41 -2.74
C -1.07 1.24 -3.94
N -0.70 2.63 -3.67
C 0.73 2.72 -3.50
O 1.14 2.00 -2.37
H 3.59 -0.39 -2.43
H 3.73 -0.31 -4.18
H 3.43 1.16 -3.26
H 1.39 0.19 -4.46
H 1.48 -1.19 -3.39
H 2.26 0.58 -0.88
H 1.81 -1.52 0.02
H -0.36 -1.59 -0.51
H 0.15 1.76 -0.15
H 2.26 0.54 1.34
H 1.15 1.76 1.93
H 0.77 -1.25 2.07
H 0.26 0.87 4.19
H 1.55 -0.33 4.25
H -0.07 -2.18 4.26
H -0.50 -1.08 5.55
H -2.22 -0.03 4.15
H -3.85 -2.05 2.72
H -4.50 -3.04 4.00
H -1.52 -1.97 2.09
H -1.31 0.91 2.27
H -1.63 0.34 0.01
H -0.86 -0.65 -2.89
H -1.24 0.76 -1.89
H -0.61 0.86 -4.86
H -2.15 1.18 -4.06
H -1.00 3.23 -4.42
H 1.01 3.76 -3.32
H 1.27 2.36 -4.39

Harmonic vibrations (cm^-1): 24, 32, 49, 55, 72, 98, 106, 134, 151, 171, 178, 190, 200, 223, 227, 263, 279, 301, 313, 322, 336, 347, 358, 363, 383, 412, 427, 452, 467, 478, 494, 530, 547, 569, 592, 609, 636, 662, 669, 708, 714, 761, 788, 792, 813, 826, 844, 864, 874, 884, 889, 920, 938, 943, 955, 965, 981, 986, 1000, 1006, 1022, 1028, 1045, 1065, 1080, 1097, 1105, 1110, 1117, 1119, 1135, 1138, 1150, 1160, 1166, 1170, 1171, 1186, 1195, 1216, 1245, 1254, 1258, 1280, 1283, 1286, 1305, 1315, 1321, 1327, 1337, 1342, 1342, 1357, 1362, 1370, 1378, 1382, 1390, 1394, 1400, 1406, 1413, 1423, 1432, 1441, 1464, 1472, 1477, 1480, 1488, 1490, 1500, 1503, 1508, 1518, 1522, 1529, 1534, 1599, 1766, 2935, 2945, 2972, 2992, 3012, 3020, 3035, 3038, 3044, 3047, 3060, 3062, 3074, 3083, 3090, 3100, 3103, 3106, 3116, 3119, 3128, 3133, 3447, 3451, 3485, 3531, 3542, 3590, 3736
Zero-point energy: 12.617 eV
Entropy at 298.15 K (vibrations below 60 cm^-1 counted as 60): 636.5 J/(mol K)
Rotational constants (GHz): 0.572, 0.119, 0.114

O=C1N[C@H](CO)[C@H]1C(F)(F)F, C5H6F3NO2:

17
C5H6F3NO2
O -0.59 2.68 -0.62
C -0.27 1.60 -0.21
N 0.42 1.18 0.90
C 0.18 -0.26 0.67
C 1.45 -1.08 0.59
O 2.35 -0.59 -0.37
C -0.47 0.14 -0.68
C -1.89 -0.29 -0.86
F -2.42 0.22 -1.97
F -2.66 0.09 0.17
F -1.98 -1.63 -0.95
H 0.58 1.68 1.76
H -0.52 -0.69 1.38
H 1.91 -1.13 1.58
H 1.19 -2.10 0.29
H 2.57 0.31 -0.14
H 0.12 -0.13 -1.55

Harmonic vibrations (cm^-1): 60, 69, 112, 126, 167, 223, 268, 319, 362, 395, 443, 518, 544, 575, 608, 634, 736, 760, 874, 913, 923, 1010, 1026, 1086, 1127, 1158, 1170, 1194, 1215, 1223, 1283, 1300, 1354, 1377, 1395, 1426, 1435, 1509, 1876, 3020, 3078, 3110, 3140, 3608, 3820
Zero-point energy: 3.259 eV
Entropy at 298.15 K (vibrations below 60 cm^-1 counted as 60): 421.3 J/(mol K)
Rotational constants (GHz): 1.532, 0.903, 0.704